**Calculated conformers (gas phase, atoms numbered as in the SMILES, hydrogens last, from a machine-learned potential, ±0.004 eV)**

**O=C[C@H]1CC[C@@H](CCO)C1=O**

| conformer | shape | energy above the lowest (eV) |
| --- | --- | --- |
| 1 | O1-C2-C3-C4 14°; C5-C6-C7-C8 51°; C6-C7-C8-O9 48°; C7-C8-O9-H23 58° | 0.000 |
| 2 | O1-C2-C3-C4 5°; C5-C6-C7-C8 -169°; C6-C7-C8-O9 -82°; C7-C8-O9-H23 52°; hydrogen bond O9-H···O11 1.89 Å | 0.028 |
| 3 | O1-C2-C3-C4 3°; C5-C6-C7-C8 -67°; C6-C7-C8-O9 -58°; C7-C8-O9-H23 -67° | 0.060 |
| 4 | O1-C2-C3-C4 13°; C5-C6-C7-C8 52°; C6-C7-C8-O9 60°; C7-C8-O9-H23 -165° | 0.061 |

**O=C[C@H]1CC[C@H](c2ccccc2)C1=O**

| conformer | shape | energy above the lowest (eV) |
| --- | --- | --- |
| 1 | O1-C2-C3-C4 3°; C5-C6-C7-C8 -3° | 0.000 |
| 2 | O1-C2-C3-C4 2°; C5-C6-C7-C8 -67° | 0.000 |
| 3 | O1-C2-C3-C4 5°; C5-C6-C7-C8 178° | 0.007 |
| 4 | O1-C2-C3-C4 4°; C5-C6-C7-C8 66° | 0.030 |

**C#C[C@H]1C[C@H](C#N)CCC1=O**

| conformer | shape | energy above the lowest (eV) |
| --- | --- | --- |
| 1 | differs in other angles | 0.000 |
| 2 | differs in other angles | 0.034 |
| 3 | differs in other angles | 0.164 |
| 4 | differs in other angles | 0.220 |

**C#C[C@H]1C[C@@H](C#N)CCC1=O**

| conformer | shape | energy above the lowest (eV) |
| --- | --- | --- |
| 1 | differs in other angles | 0.000 |
| 2 | differs in other angles | 0.146 |

**C#C[C@H]1C[C@@H](C(=O)O)CCC1=O**

| conformer | shape | energy above the lowest (eV) |
| --- | --- | --- |
| 1 | C4-C5-C6-O7 131°; C5-C6-O8-H18 -179° | 0.000 |
| 2 | C4-C5-C6-O7 109°; C5-C6-O8-H18 179° | 0.031 |
| 3 | C4-C5-C6-O7 14°; C5-C6-O8-H18 -179° | 0.035 |
| 4 | C4-C5-C6-O7 -49°; C5-C6-O8-H18 178° | 0.059 |
| 5 | C4-C5-C6-O7 -116°; C5-C6-O8-H18 -179° | 0.060 |

**C#C[C@H]1C[C@H](C(C)(C)C)CCC1=O**

| conformer | shape | energy above the lowest (eV) |
| --- | --- | --- |
| 1 | C4-C5-C6-C7 -61° | 0.000 |
| 2 | C4-C5-C6-C7 166° | 0.150 |
| 3 | C4-C5-C6-C7 67° | 0.167 |
| 4 | C4-C5-C6-C7 -71° | 0.171 |